Proton affinities (calculated, gas phase, 298.15 K, from a machine-learned potential, ±2 kJ/mol):

COC(=O)C(C[Si](C)(C)C)(OC)OC:

ion formed: atom | proton affinity (kJ/mol)
COC(=[OH+])C(C[Si](C)(C)C)(OC)OC: O | 877
COC(C[Si](C)(C)C)(OC)C(=O)[OH+]C: O | 803

COCc1cc(COC)[nH]n1:

COCc1cc(COC)[nH+][nH]1: N | 956
COCc1cc(C[OH+]C)n[nH]1: O | 877
COCc1cc(C[OH+]C)[nH]n1: O | 806

CC(O)=Cc1ccc(Cl)cc1:

CC([OH2+])=Cc1ccc(Cl)cc1: O | 766

CC(=O)OCC(C)C(C)C:

CC(=[OH+])OCC(C)C(C)C: O | 840
CC(=O)[OH+]CC(C)C(C)C: O | 771